Vibrations (calculated, gas phase, harmonic):

C=C[C@@H]1CC[C@@H]2SOC[C@]12N(C=C)CN1CCC[C@@H]1NN, C15H26N4OS:

Harmonic vibrations (cm^-1): 31, 38, 46, 69, 83, 92, 105, 136, 147, 166, 174, 195, 197, 213, 235, 240, 270, 308, 310, 327, 339, 356, 402, 421, 448, 471, 487, 512, 544, 557, 582, 599, 620, 638, 657, 682, 712, 729, 742, 784, 789, 807, 814, 861, 881, 891, 905, 936, 940, 942, 948, 952, 956, 997, 1004, 1018, 1021, 1031, 1032, 1036, 1044, 1060, 1066, 1090, 1104, 1116, 1135, 1140, 1153, 1176, 1184, 1204, 1213, 1222, 1238, 1242, 1256, 1275, 1290, 1295, 1304, 1311, 1316, 1319, 1322, 1346, 1346, 1354, 1355, 1374, 1378, 1385, 1390, 1405, 1410, 1427, 1457, 1474, 1488, 1489, 1495, 1504, 1506, 1510, 1528, 1542, 1676, 1686, 1696, 2927, 3008, 3021, 3042, 3045, 3045, 3051, 3051, 3055, 3066, 3085, 3091, 3098, 3109, 3110, 3117, 3129, 3144, 3153, 3172, 3203, 3236, 3260, 3450, 3547, 3564
Zero-point energy: 258.0 kcal/mol
Entropy at 298.15 K (vibrations below 60 cm^-1 counted as 60): 615.8 J/(mol K)
Rotational constants (GHz): 0.456, 0.224, 0.184

C=C[C@@H]1CCC[C@@H](B(O)O)C1, C8H15BO2:

Harmonic vibrations (cm^-1): 10, 53, 105, 130, 144, 227, 275, 304, 328, 356, 383, 447, 467, 512, 524, 587, 644, 671, 700, 780, 810, 857, 884, 901, 909, 936, 971, 996, 1013, 1024, 1037, 1058, 1068, 1081, 1116, 1147, 1167, 1207, 1233, 1279, 1302, 1318, 1321, 1333, 1347, 1369, 1377, 1384, 1392, 1418, 1420, 1469, 1482, 1487, 1497, 1506, 1688, 2982, 3008, 3017, 3026, 3029, 3035, 3056, 3073, 3075, 3082, 3137, 3151, 3231, 3846, 3886
Zero-point energy: 143.1 kcal/mol
Entropy at 298.15 K (vibrations below 60 cm^-1 counted as 60): 437.3 J/(mol K)
Rotational constants (GHz): 1.724, 0.696, 0.549

C=C[C@@H]1CCC[C@@H](Br)[C@@H]1N(C)[C@H]1CCC[C@@H](S)O[C@H]1C, C16H28BrNOS:

Harmonic vibrations (cm^-1): 33, 42, 46, 57, 74, 86, 106, 109, 144, 153, 159, 179, 211, 212, 238, 240, 253, 264, 292, 306, 323, 324, 348, 360, 369, 395, 400, 419, 455, 465, 482, 518, 562, 588, 654, 659, 683, 699, 720, 781, 796, 822, 831, 857, 872, 893, 903, 920, 936, 940, 952, 960, 990, 996, 1008, 1014, 1039, 1061, 1066, 1083, 1099, 1102, 1109, 1121, 1134, 1144, 1154, 1170, 1179, 1183, 1201, 1216, 1217, 1247, 1252, 1267, 1273, 1289, 1300, 1310, 1319, 1334, 1356, 1360, 1362, 1369, 1373, 1374, 1383, 1388, 1392, 1394, 1396, 1413, 1417, 1429, 1433, 1465, 1468, 1488, 1490, 1492, 1494, 1498, 1502, 1508, 1515, 1515, 1529, 1688, 2699, 2963, 3021, 3023, 3036, 3038, 3039, 3041, 3045, 3056, 3062, 3070, 3074, 3077, 3078, 3081, 3084, 3087, 3092, 3099, 3111, 3126, 3132, 3138, 3141, 3144, 3171, 3232
Zero-point energy: 265.1 kcal/mol
Entropy at 298.15 K (vibrations below 60 cm^-1 counted as 60): 641.4 J/(mol K)
Rotational constants (GHz): 0.474, 0.131, 0.121